Geometry and vibrations, calculated (isolated molecules, Å, at the energy minimum):

CC(=O)[C@](CCl)(NCSc1onnc1[N+](=O)[O-])Nc1ccccc1, C13H14ClN5O4S

Frequencies (harmonic, cm-1): 19, 20, 27, 35, 44, 58, 68, 77, 90, 103, 112, 129, 165, 190, 196, 199, 222, 232, 251, 262, 301, 328, 340, 355, 394, 397, 415, 429, 443, 500, 529, 533, 571, 591, 601, 603, 626, 650, 664, 675, 703, 710, 716, 766, 766, 768, 818, 835, 837, 852, 899, 917, 945, 953, 968, 980, 998, 1013, 1034, 1045, 1051, 1110, 1120, 1136, 1155, 1174, 1181, 1204, 1216, 1244, 1252, 1273, 1306, 1314, 1325, 1343, 1349, 1365, 1401, 1402, 1465, 1467, 1472, 1475, 1482, 1498, 1502, 1517, 1534, 1546, 1599, 1641, 1656, 1769, 3011, 3056, 3109, 3127, 3133, 3167, 3168, 3177, 3188, 3196, 3212, 3218, 3536, 3577
Zero-point energy: 7.525 eV
Entropy at 298.15 K (vibrations below 60 cm^-1 counted as 60): 681.0 J/(mol K)
Rotational constants (GHz): 0.346, 0.113, 0.096

38
CC(=O)[C@](CCl)(NCSc1onnc1[N+](=O)[O-])Nc1ccccc1 C13H14ClN5O4S
C 2.7161 -0.5746 -2.2768
C 0.3803 -0.7438 0.6228
N -0.8167 0.0758 0.5275
H 0.1872 1.9041 0.5552
C -2.0867 2.5879 1.9821
C 1.4802 -0.6011 -1.6185
H 1.8177 -2.9942 -0.3342
C -0.6348 1.4164 0.0385
H 3.6143 -0.3689 -1.7077
H 2.3610 -0.3966 0.1884
C 1.6449 -1.0673 -4.3811
C 0.8281 -0.5570 2.0847
H -0.6419 -0.8975 -1.8871
C -3.0132 3.1356 2.8382
C 2.7950 -0.8034 -3.6406
C 0.4196 -1.0963 -3.7322
N -2.5128 3.1047 4.1011
H 1.4349 -3.4043 1.3289
N -4.2917 3.6658 2.5110
Cl 2.4605 -1.1726 2.4855
O -5.0077 4.0632 3.4109
S -2.1467 2.3901 0.2758
O -1.0418 2.2300 2.6960
H 0.1171 -1.0481 2.7412
H -0.4457 1.4931 -1.0378
H 0.5548 -4.2073 0.0055
H -1.5643 -0.4325 0.0733
O -1.2222 -2.4725 0.1786
N -1.3834 2.6031 4.1257
C -0.0539 -2.2166 0.3627
N 1.4549 -0.3227 -0.2479
O -4.5604 3.6716 1.3105
C 0.3271 -0.8644 -2.3614
H 1.7071 -1.2473 -5.4440
H -0.4837 -1.3012 -4.2894
H 0.8393 0.5054 2.3058
C 1.0072 -3.2776 0.3353
H 3.7602 -0.7789 -4.1265

CC[C@H]1CC[C@]1(CC)OC1(NN)CNCNC1, C12H26N4O

Frequencies (harmonic, cm-1): 50, 60, 64, 114, 136, 144, 151, 165, 176, 201, 216, 227, 240, 250, 269, 296, 314, 353, 369, 380, 395, 407, 448, 456, 466, 505, 553, 583, 646, 672, 739, 744, 780, 791, 822, 835, 863, 879, 890, 932, 941, 945, 949, 965, 973, 985, 1005, 1015, 1030, 1051, 1066, 1069, 1080, 1127, 1135, 1147, 1159, 1160, 1168, 1171, 1189, 1204, 1210, 1237, 1252, 1257, 1269, 1271, 1302, 1314, 1315, 1331, 1335, 1338, 1346, 1362, 1382, 1388, 1406, 1409, 1414, 1421, 1465, 1476, 1477, 1486, 1495, 1497, 1504, 1506, 1506, 1507, 1512, 1514, 1520, 1526, 1654, 2958, 2964, 3029, 3030, 3032, 3043, 3049, 3056, 3067, 3068, 3072, 3076, 3096, 3099, 3107, 3113, 3119, 3120, 3136, 3146, 3147, 3438, 3455, 3514, 3542, 3580
Zero-point energy: 10.686 eV
Entropy at 298.15 K (vibrations below 60 cm^-1 counted as 60): 555.6 J/(mol K)
Rotational constants (GHz): 0.700, 0.331, 0.316

43
CC[C@H]1CC[C@]1(CC)OC1(NN)CNCNC1 C12H26N4O
N 1.2667 0.6502 -1.5492
H -1.0505 2.9136 -0.5045
H -3.8733 -0.4774 1.4353
H 3.2193 0.4032 -1.7216
C 1.1840 3.6372 0.6347
C -2.4933 -1.0818 -0.1099
H -0.1745 1.3682 1.4101
H 1.0057 0.9066 -2.4972
H 1.9799 -2.6683 1.8006
C 0.7361 1.2749 0.8125
H 1.2274 0.3469 1.0876
H 0.9835 -1.3026 -0.0895
H 0.9259 -3.3750 3.0245
C -0.8357 -1.7732 -1.8703
C 0.9941 -3.1021 1.9724
H -1.0803 -2.5710 1.7698
H 0.7218 4.4892 -1.1666
H 2.5320 2.1587 0.7374
H 1.9354 4.3977 0.8386
C -2.8414 -0.2867 1.1411
H 2.7767 1.9930 -1.6394
H -2.6633 -2.1483 0.0548
H -2.2026 -0.5461 1.9830
C -0.1440 2.6494 -1.0676
H -3.1644 -0.7825 -0.9188
H -1.7198 -2.0348 -2.4508
C -0.1034 -2.1202 1.5786
C 0.0087 -1.7421 0.1155
C -1.0704 -0.8889 -0.6271
N 0.9576 3.5700 -0.8137
H 0.6523 -3.3719 -1.3059
N 2.6055 1.0643 -1.2675
H -0.0774 -1.3364 -2.5133
C 0.2667 1.2313 -0.6545
H -0.0385 -1.2306 2.2085
H 0.2583 3.9073 1.1630
H -2.7349 0.7793 0.9526
O -0.9450 0.5209 -0.8080
H 0.9275 -4.0170 1.3830
H -0.9655 -3.5737 -0.6100
N 1.6359 2.3732 1.1542
C -0.2268 -2.8447 -0.9438
H -0.3960 2.6403 -2.1289

CC[C@H]1CC[C@@]1(CC)OC1(NN)CNCNC1, C12H26N4O

Frequencies (harmonic, cm-1): 34, 78, 94, 103, 128, 138, 145, 156, 181, 191, 215, 231, 236, 271, 276, 308, 328, 346, 352, 369, 400, 429, 441, 454, 502, 520, 565, 597, 670, 686, 733, 768, 785, 789, 801, 820, 843, 876, 897, 914, 922, 941, 946, 965, 968, 990, 1001, 1018, 1023, 1034, 1058, 1068, 1078, 1085, 1100, 1144, 1149, 1168, 1174, 1182, 1189, 1197, 1219, 1226, 1255, 1268, 1280, 1285, 1297, 1308, 1326, 1329, 1334, 1334, 1351, 1368, 1373, 1388, 1391, 1398, 1416, 1417, 1476, 1483, 1487, 1495, 1497, 1497, 1501, 1504, 1507, 1508, 1515, 1518, 1519, 1522, 1678, 3025, 3034, 3038, 3041, 3044, 3047, 3050, 3051, 3056, 3075, 3077, 3092, 3096, 3104, 3108, 3115, 3117, 3117, 3118, 3126, 3134, 3455, 3507, 3516, 3528, 3565
Zero-point energy: 10.698 eV
Entropy at 298.15 K (vibrations below 60 cm^-1 counted as 60): 551.3 J/(mol K)
Rotational constants (GHz): 0.784, 0.319, 0.283

43
CC[C@H]1CC[C@@]1(CC)OC1(NN)CNCNC1 C12H26N4O
H -1.6185 1.9886 -0.3501
H -0.2807 4.5156 2.6480
H -0.0185 -2.8063 0.5755
H -0.2528 -1.1825 1.9427
C -0.1899 1.0494 0.9891
H 1.8096 1.5085 -1.5302
C -0.7356 2.2652 0.2292
H -1.8967 -1.3226 0.0488
C 0.3198 -1.8952 -1.3400
H -0.6071 1.3197 -2.1633
H 1.0721 -1.9354 -2.1305
H 0.8392 4.1106 1.3431
N -1.0788 3.3800 1.1035
C -1.6178 -1.0107 -0.9558
O 0.4362 0.0581 0.1688
C -0.1719 -0.4587 -1.0080
N -1.0113 -0.7162 2.4322
H 1.7776 1.8237 1.2562
H 2.0630 -4.0607 -1.2828
C 1.2197 -4.1177 -0.5943
H 2.1681 0.0380 -2.4176
H -1.2993 -2.1205 -2.8399
H -2.0887 0.3832 1.2016
H 1.6165 -2.2134 0.3380
H 0.4096 -4.6386 -1.1055
C 0.9508 1.5167 1.8993
H -1.8655 3.1079 1.6804
C -1.1311 -2.2299 -1.7712
H 1.3039 0.6795 2.5006
C 1.4959 0.8949 -2.3724
H 1.6275 1.4732 -3.2855
C 0.0484 0.4512 -2.2183
H -0.6980 -0.5209 3.3728
H -1.5065 -3.2003 -1.4524
H -2.4021 -0.3843 -1.3811
H -0.1129 2.3179 3.4199
N -1.2800 0.5277 1.7905
H -0.2624 -0.1042 -3.1062
H 0.0299 2.6050 -0.4699
C 0.0366 3.7226 1.9746
N 0.5905 2.6304 2.7607
H 1.5218 -4.7260 0.2570
C 0.7892 -2.7235 -0.1574